**Computed deprotonation enthalpies (isolated molecules, 298.15 K, from a machine-learned potential, ±0.03 eV)**

**CC(C)c1cccc2cc(-c3ccccc3)[nH]c12**

{"ion_formed": "CC(C)c1cccc2cc(-c3ccccc3)[n-]c12", "atom": "N", "deprotonation_enthalpy_ev": 14.777}

**CC(C)c1cccc2cc(Br)[nH]c12**

{"ion_formed": "CC(C)c1cccc2cc(Br)[n-]c12", "atom": "N", "deprotonation_enthalpy_ev": 14.596}

**CC(C)c1cccc2cc(C#N)[nH]c12**

{"ion_formed": "CC(C)c1cccc2cc(C#N)[n-]c12", "atom": "N", "deprotonation_enthalpy_ev": 14.376}

**CC(C)c1cccc2cc(C(C)(C)C)[nH]c12**

{"ion_formed": "CC(C)c1cccc2cc(C(C)(C)C)[n-]c12", "atom": "N", "deprotonation_enthalpy_ev": 14.984}